Calculated conformers (gas phase, atoms numbered as in the SMILES, hydrogens last, machine-learned potential, ±0.4 kJ/mol):

**CCO[C@@H]1CS[C@@]2(O)[C@H](CSc3cocn3)CSCC[C@H]2C1**

conformer: shape | ΔE (kJ/mol)
1: C1-C2-O3-C4 168°; C2-O3-C4-C5 -167°; S6-C7-O8-H31 46°; C7-C9-C10-S11 77°; C9-C10-S11-C12 -105°; O3 on C4 equatorial; O8 on C7 axial; C9 on C7 equatorial; C20 on C21 axial; hydrogen bond O8-H···N16 1.85 Å | 0.0
2: C1-C2-O3-C4 178°; C2-O3-C4-C5 -159°; S6-C7-O8-H31 65°; C7-C9-C10-S11 -55°; C9-C10-S11-C12 -64°; O3 on C4 equatorial; O8 on C7 axial; C9 on C7 equatorial; C20 on C21 axial | 3.2
3: C1-C2-O3-C4 178°; C2-O3-C4-C5 -159°; S6-C7-O8-H31 -69°; C7-C9-C10-S11 167°; C9-C10-S11-C12 -63°; O3 on C4 equatorial; O8 on C7 axial; C9 on C7 equatorial; C20 on C21 axial | 6.2
4: C1-C2-O3-C4 -175°; C2-O3-C4-C5 -75°; S6-C7-O8-H31 51°; C7-C9-C10-S11 53°; C9-C10-S11-C12 176°; O3 on C4 equatorial; O8 on C7 axial; C9 on C7 equatorial; C20 on C21 axial | 8.5
5: C1-C2-O3-C4 71°; C2-O3-C4-C5 -111°; S6-C7-O8-H31 47°; C7-C9-C10-S11 161°; C9-C10-S11-C12 171°; O3 on C4 equatorial; O8 on C7 axial; C9 on C7 equatorial; C20 on C21 axial | 12.1

**CCO[C@@H]1CS[C@]2(O)[C@@H](CSc3cocn3)CSCC[C@@H]2C1**

1: C1-C2-O3-C4 -84°; C2-O3-C4-C5 -86°; S6-C7-O8-H31 -69°; C7-C9-C10-S11 55°; C9-C10-S11-C12 76°; O3 on C4 equatorial; O8 on C7 equatorial; C9 on C7 axial; C20 on C21 equatorial | 0.0
2: C1-C2-O3-C4 -168°; C2-O3-C4-C5 -64°; S6-C7-O8-H31 -58°; C7-C9-C10-S11 72°; C9-C10-S11-C12 174°; O3 on C4 axial; O8 on C7 axial; C9 on C7 equatorial; C20 on C21 axial | 5.2
3: C1-C2-O3-C4 65°; C2-O3-C4-C5 -170°; S6-C7-O8-H31 -72°; C7-C9-C10-S11 53°; C9-C10-S11-C12 77°; O3 on C4 equatorial; O8 on C7 equatorial; C9 on C7 axial; C20 on C21 equatorial | 8.6
4: C1-C2-O3-C4 171°; C2-O3-C4-C5 55°; S6-C7-O8-H31 -150°; C7-C9-C10-S11 -162°; C9-C10-S11-C12 73°; O3 on C4 equatorial; O8 on C7 equatorial; C9 on C7 axial; C20 on C21 equatorial | 9.1
5: C1-C2-O3-C4 85°; C2-O3-C4-C5 -153°; S6-C7-O8-H31 -51°; C7-C9-C10-S11 -164°; C9-C10-S11-C12 -93°; O3 on C4 axial; O8 on C7 axial; C9 on C7 equatorial; C20 on C21 axial | 10.3

**CN(C)c1nccc(CN)n1**

1: C1-N2-C4-N5 -169°; C7-C8-C9-N10 127°; C8-C9-N10-H22 52° | 0.0
2: C1-N2-C4-N5 168°; C7-C8-C9-N10 -17°; C8-C9-N10-H22 169° | 1.6
3: C1-N2-C4-N5 168°; C7-C8-C9-N10 15°; C8-C9-N10-H22 73° | 1.7
4: C1-N2-C4-N5 -14°; C7-C8-C9-N10 135°; C8-C9-N10-H22 49° | 2.9

**CCc1ncnnc1O[C@@H](C)NCc1ccccc1**

1: C1-C2-C3-N4 -6°; N7-C8-O9-C10 8°; C8-O9-C10-C11 -75°; O9-C10-N12-C13 61°; C10-N12-C13-C14 -75° | 0.0
2: C1-C2-C3-N4 -49°; N7-C8-O9-C10 -5°; C8-O9-C10-C11 173°; O9-C10-N12-C13 -57°; C10-N12-C13-C14 72° | 2.3
3: C1-C2-C3-N4 0°; N7-C8-O9-C10 -4°; C8-O9-C10-C11 85°; O9-C10-N12-C13 61°; C10-N12-C13-C14 64° | 7.2
4: C1-C2-C3-N4 100°; N7-C8-O9-C10 -6°; C8-O9-C10-C11 140°; O9-C10-N12-C13 63°; C10-N12-C13-C14 174° | 11.0
5: C1-C2-C3-N4 7°; N7-C8-O9-C10 -13°; C8-O9-C10-C11 95°; O9-C10-N12-C13 85°; C10-N12-C13-C14 -77° | 13.2

**COCN[C@@]1(C(=O)O)NCSC[C@@]1(O)Sc1noc(NC(C)=O)n1**

1: C1-O2-C3-N4 71°; O2-C3-N4-C5 76°; C3-N4-C5-C6 -96°; N4-C5-C6-O7 -110°; C5-C6-O8-H31 -13°; N4 on C5 equatorial; C6 on C5 axial; O14 on C13 equatorial; S15 on C13 axial; hydrogen bond N4-H···N24 1.92 Å; hydrogen bond O8-H···O2 1.84 Å; hydrogen bond O14-H···O7 1.93 Å | 0.0
2: C1-O2-C3-N4 70°; O2-C3-N4-C5 -146°; C3-N4-C5-C6 -63°; N4-C5-C6-O7 166°; C5-C6-O8-H31 -177°; N4 on C5 equatorial; C6 on C5 axial; O14 on C13 equatorial; S15 on C13 axial; hydrogen bond O14-H···N17 1.88 Å | 6.9
3: C1-O2-C3-N4 79°; O2-C3-N4-C5 57°; C3-N4-C5-C6 -70°; N4-C5-C6-O7 -41°; C5-C6-O8-H31 178°; N4 on C5 axial; C6 on C5 equatorial; O14 on C13 axial; S15 on C13 equatorial | 17.8
4: C1-O2-C3-N4 -179°; O2-C3-N4-C5 165°; C3-N4-C5-C6 -63°; N4-C5-C6-O7 157°; C5-C6-O8-H31 -176°; N4 on C5 equatorial; C6 on C5 axial; O14 on C13 equatorial; S15 on C13 axial; hydrogen bond O14-H···N17 1.85 Å | 24.3
5: C1-O2-C3-N4 -179°; O2-C3-N4-C5 169°; C3-N4-C5-C6 -63°; N4-C5-C6-O7 150°; C5-C6-O8-H31 -166°; N4 on C5 axial; C6 on C5 equatorial; O14 on C13 axial; S15 on C13 equatorial | 31.4

**COCN[C@@]1(C(=O)O)NCSC[C@]1(O)Sc1noc(NC(C)=O)n1**

1: C1-O2-C3-N4 -166°; O2-C3-N4-C5 71°; C3-N4-C5-C6 -90°; N4-C5-C6-O7 -136°; C5-C6-O8-H31 -3°; N4 on C5 equatorial; C6 on C5 axial; O14 on C13 axial; S15 on C13 equatorial; hydrogen bond O8-H···O2 1.65 Å | 0.0
2: C1-O2-C3-N4 -74°; O2-C3-N4-C5 136°; C3-N4-C5-C6 -161°; N4-C5-C6-O7 -155°; C5-C6-O8-H31 -7°; N4 on C5 equatorial; C6 on C5 axial; O14 on C13 axial; S15 on C13 equatorial; hydrogen bond O8-H···N4 1.89 Å; hydrogen bond O14-H···N17 1.97 Å | 15.4
3: C1-O2-C3-N4 171°; O2-C3-N4-C5 -72°; C3-N4-C5-C6 81°; N4-C5-C6-O7 -149°; C5-C6-O8-H31 -13°; N4 on C5 equatorial; C6 on C5 axial; O14 on C13 axial; S15 on C13 equatorial; hydrogen bond O8-H···N4 2.02 Å; hydrogen bond O14-H···N24 1.99 Å | 18.6
4: C1-O2-C3-N4 63°; O2-C3-N4-C5 70°; C3-N4-C5-C6 -168°; N4-C5-C6-O7 -156°; C5-C6-O8-H31 -8°; N4 on C5 equatorial; C6 on C5 axial; O14 on C13 axial; S15 on C13 equatorial; hydrogen bond O8-H···N4 1.86 Å; hydrogen bond N9-H···O2 2.18 Å | 19.3
5: C1-O2-C3-N4 65°; O2-C3-N4-C5 85°; C3-N4-C5-C6 -63°; N4-C5-C6-O7 125°; C5-C6-O8-H31 179°; N4 on C5 equatorial; C6 on C5 axial; O14 on C13 axial; S15 on C13 equatorial; hydrogen bond O14-H···N24 1.88 Å | 22.1